Conformers (computed, gas phase, atoms numbered as in the SMILES, hydrogens last, ±0.4 kJ/mol)

NC(=O)CCc1cccc(C(F)(F)F)c1

conformer,shape,energy above the lowest (kJ/mol)
1,H16-N1-C2-O3 -5°; N1-C2-C4-C5 -138°; C2-C4-C5-C6 67°; C4-C5-C6-C7 -90°; C9-C10-C11-F12 103°,0.0
2,H16-N1-C2-O3 -4°; N1-C2-C4-C5 -140°; C2-C4-C5-C6 68°; C4-C5-C6-C7 -90°; C9-C10-C11-F12 -3°,0.0
3,H16-N1-C2-O3 -174°; N1-C2-C4-C5 -141°; C2-C4-C5-C6 68°; C4-C5-C6-C7 -91°; C9-C10-C11-F12 23°,0.0
4,H16-N1-C2-O3 3°; N1-C2-C4-C5 139°; C2-C4-C5-C6 -68°; C4-C5-C6-C7 90°; C9-C10-C11-F12 79°,0.2
5,H16-N1-C2-O3 -172°; N1-C2-C4-C5 -139°; C2-C4-C5-C6 68°; C4-C5-C6-C7 90°; C9-C10-C11-F12 32°,1.5

NC[C@@H](O)CC(F)(F)F

conformer,shape,energy above the lowest (kJ/mol)
1,H10-N1-C2-C3 -160°; N1-C2-C3-O4 52°; C2-C3-O4-H15 -37°; C2-C3-C5-C6 65°; C3-C5-C6-F7 169°; hydrogen bond O4-H···N1 2.11 Å,0.0
2,H10-N1-C2-C3 -88°; N1-C2-C3-O4 -59°; C2-C3-O4-H15 42°; C2-C3-C5-C6 58°; C3-C5-C6-F7 47°; hydrogen bond O4-H···N1 2.25 Å,0.3
3,H10-N1-C2-C3 80°; N1-C2-C3-O4 53°; C2-C3-O4-H15 -39°; C2-C3-C5-C6 164°; C3-C5-C6-F7 63°; hydrogen bond O4-H···N1 2.16 Å,2.7
4,H10-N1-C2-C3 64°; N1-C2-C3-O4 -65°; C2-C3-O4-H15 176°; C2-C3-C5-C6 166°; C3-C5-C6-F7 56°,3.0
5,H10-N1-C2-C3 79°; N1-C2-C3-O4 56°; C2-C3-O4-H15 -38°; C2-C3-C5-C6 -47°; C3-C5-C6-F7 70°; hydrogen bond O4-H···N1 2.18 Å,7.1

17
NC[C@@H](O)CC(F)(F)F conformer 1, 0.0 kJ/mol
N -1.8288 0.1148 1.6051
C -0.5361 0.4107 0.9816
C -0.4980 -0.3002 -0.3649
O -1.6597 0.0258 -1.0996
C 0.6696 0.0962 -1.2535
C 2.0284 -0.2637 -0.7229
F 2.9717 -0.0913 -1.6554
F 2.3843 0.4906 0.3295
F 2.0968 -1.5417 -0.3232
H -2.0456 0.7885 2.3242
H -1.8089 -0.7935 2.0491
H -0.4807 1.4856 0.8072
H 0.3207 0.1206 1.5918
H -0.4601 -1.3822 -0.1887
H -2.3622 0.0714 -0.4366
H 0.5540 -0.4026 -2.2138
H 0.6545 1.1709 -1.4298

17
NC[C@@H](O)CC(F)(F)F conformer 2, 0.3 kJ/mol
N 1.1190 -1.1764 1.0884
C -0.0697 -0.3514 1.3119
C 0.0279 0.8991 0.4491
O 1.2037 1.6075 0.7844
C 0.0549 0.6278 -1.0575
C -1.1250 -0.1279 -1.5978
F -2.2901 0.3591 -1.1497
F -1.1665 -0.0861 -2.9335
F -1.0927 -1.4303 -1.2562
H 0.9734 -1.8099 0.3143
H 1.3172 -1.7467 1.8970
H -1.0098 -0.8753 1.1309
H -0.0642 -0.0203 2.3491
H -0.8120 1.5541 0.6776
H 1.8820 0.9278 0.8862
H 0.1002 1.5826 -1.5766
H 0.9517 0.0664 -1.3176

17
NC[C@@H](O)CC(F)(F)F conformer 3, 2.7 kJ/mol
N -1.4406 0.3619 -2.0866
C -1.1238 -0.4105 -0.8875
C 0.0729 0.2386 -0.2058
O -0.1887 1.6071 0.0095
C 0.3517 -0.4218 1.1305
C 1.7159 -0.1260 1.6929
F 1.9085 1.1636 1.9575
F 2.6878 -0.5086 0.8488
F 1.9087 -0.8000 2.8375
H -0.8205 0.1172 -2.8468
H -2.3828 0.1829 -2.4005
H -1.9790 -0.3548 -0.2129
H -0.9092 -1.4659 -1.0824
H 0.9481 0.1194 -0.8578
H -0.6526 1.8984 -0.7862
H 0.2930 -1.5057 1.0314
H -0.3895 -0.0957 1.8583

17
NC[C@@H](O)CC(F)(F)F conformer 4, 3.0 kJ/mol
N -0.6608 -2.1589 -0.0689
C -0.6000 -1.1959 1.0240
C 0.2372 -0.0008 0.6137
O 1.5560 -0.4977 0.4285
C -0.3095 0.6473 -0.6547
C 0.2690 2.0068 -0.9186
F 1.6176 1.9829 -0.9834
F -0.0464 2.8855 0.0423
F -0.1627 2.5145 -2.0754
H 0.2701 -2.5118 -0.2487
H -1.2331 -2.9499 0.1897
H -0.1666 -1.5970 1.9458
H -1.6107 -0.8545 1.2498
H 0.2214 0.7269 1.4313
H 2.1144 0.2153 0.1131
H -0.1077 0.0107 -1.5121
H -1.3883 0.7764 -0.5763

COC(=O)[C@@H]1CC[C@@H](C(C)C)C1=O

conformer,shape,energy above the lowest (kJ/mol)
1,C1-O2-C3-O4 3°; O2-C3-C5-C6 -145°; C7-C8-C9-C10 -46°,0.0
2,C1-O2-C3-O4 -2°; O2-C3-C5-C6 59°; C7-C8-C9-C10 59°,0.6
3,C1-O2-C3-O4 3°; O2-C3-C5-C6 -147°; C7-C8-C9-C10 72°,0.6
4,C1-O2-C3-O4 1°; O2-C3-C5-C6 -116°; C7-C8-C9-C10 54°,4.1
5,C1-O2-C3-O4 -2°; O2-C3-C5-C6 59°; C7-C8-C9-C10 -165°,4.2

COC(=O)[C@@H]1CC[C@H](C(C)C)C1=O

conformer,shape,energy above the lowest (kJ/mol)
1,C1-O2-C3-O4 3°; O2-C3-C5-C6 -158°; C7-C8-C9-C10 -60°,0.0
2,C1-O2-C3-O4 4°; O2-C3-C5-C6 -147°; C7-C8-C9-C10 72°,1.5
3,C1-O2-C3-O4 -2°; O2-C3-C5-C6 61°; C7-C8-C9-C10 -60°,3.8
4,C1-O2-C3-O4 3°; O2-C3-C5-C6 -145°; C7-C8-C9-C10 56°,4.0
5,C1-O2-C3-O4 -3°; O2-C3-C5-C6 54°; C7-C8-C9-C10 -53°,5.0

CNC(=O)[C@@H]1c2ccncc2[C@@](C)(B(O)O)N[C@H]1C(=O)OC

conformer,shape,energy above the lowest (kJ/mol)
1,C1-N2-C3-O4 0°; N2-C3-C5-C6 -30°; C11-C12-B14-O15 156°; C12-B14-O15-H34 -16°; C12-B14-O16-H35 -177°; hydrogen bond O15-H···N17 2.17 Å,0.0
2,C1-N2-C3-O4 6°; N2-C3-C5-C6 -122°; C11-C12-B14-O15 149°; C12-B14-O15-H34 -1°; C12-B14-O16-H35 -176°; hydrogen bond O15-H···N17 2.17 Å,16.3
3,C1-N2-C3-O4 3°; N2-C3-C5-C6 38°; C11-C12-B14-O15 96°; C12-B14-O15-H34 2°; C12-B14-O16-H35 178°; hydrogen bond O15-H···N17 2.13 Å,18.3
4,C1-N2-C3-O4 3°; N2-C3-C5-C6 39°; C11-C12-B14-O15 -34°; C12-B14-O15-H34 -176°; C12-B14-O16-H35 -1°; hydrogen bond O16-H···N17 2.19 Å,21.5
5,C1-N2-C3-O4 6°; N2-C3-C5-C6 -139°; C11-C12-B14-O15 89°; C12-B14-O15-H34 -178°; C12-B14-O16-H35 176°; hydrogen bond N17-H···O15 2.22 Å,35.9

CNC(=O)[C@@H]1c2ccncc2[C@](C)(B(O)O)N[C@H]1C(=O)OC

conformer,shape,energy above the lowest (kJ/mol)
1,C1-N2-C3-O4 4°; N2-C3-C5-C6 42°; C11-C12-B14-O15 39°; C12-B14-O15-H34 176°; C12-B14-O16-H35 2°; hydrogen bond O16-H···N17 2.14 Å,0.0
2,C1-N2-C3-O4 2°; N2-C3-C5-C6 37°; C11-C12-B14-O15 -143°; C12-B14-O15-H34 2°; C12-B14-O16-H35 176°; hydrogen bond O15-H···N17 2.18 Å,4.9
3,C1-N2-C3-O4 1°; N2-C3-C5-C6 43°; C11-C12-B14-O15 -151°; C12-B14-O15-H34 5°; C12-B14-O16-H35 -6°; hydrogen bond O15-H···N17 2.20 Å,14.8
4,C1-N2-C3-O4 3°; N2-C3-C5-C6 80°; C11-C12-B14-O15 104°; C12-B14-O15-H34 3°; C12-B14-O16-H35 177°; hydrogen bond N2-H···N17 2.10 Å,15.4
5,C1-N2-C3-O4 1°; N2-C3-C5-C6 50°; C11-C12-B14-O15 128°; C12-B14-O15-H34 177°; C12-B14-O16-H35 -177°,27.9